## Conformers, calculated (gas phase, atoms numbered as in the SMILES, hydrogens last, ±0.1 kcal/mol)

### N#CC[C@@H](Br)C[SiH3]

conformer: shape, relative energy (kcal/mol)
1: C2-C3-C4-Br5 176°; C3-C4-C6-Si7 -180°, 0.00
2: C2-C3-C4-Br5 -71°; C3-C4-C6-Si7 62°, 0.48
3: C2-C3-C4-Br5 -69°; C3-C4-C6-Si7 177°, 0.70
4: C2-C3-C4-Br5 63°; C3-C4-C6-Si7 70°, 1.37
5: C2-C3-C4-Br5 165°; C3-C4-C6-Si7 67°, 1.49

15
N#CC[C@@H](Br)C[SiH3] conformer 1, 0.00 kcal/mol
N 1.637 2.837 -0.858
C 1.120 1.887 -1.268
C 0.439 0.680 -1.740
C -0.432 0.091 -0.631
Br -1.397 -1.421 -1.413
C 0.352 -0.351 0.589
Si -0.678 -1.085 1.984
H 1.184 -0.051 -2.052
H -0.167 0.935 -2.608
H -1.214 0.796 -0.360
H 1.126 -1.062 0.291
H 0.868 0.530 0.986
H -1.911 -0.284 2.134
H 0.107 -1.013 3.230
H -1.033 -2.488 1.717

15
N#CC[C@@H](Br)C[SiH3] conformer 2, 0.48 kcal/mol
N 2.440 -1.778 0.412
C 1.862 -0.817 0.692
C 1.090 0.380 1.027
C 0.426 1.006 -0.197
Br 1.818 1.825 -1.311
C -0.399 0.040 -1.023
Si -1.852 -0.730 -0.105
H 0.318 0.090 1.743
H 1.743 1.101 1.513
H -0.171 1.852 0.134
H -0.797 0.565 -1.892
H 0.243 -0.758 -1.404
H -2.650 -1.525 -1.054
H -2.689 0.342 0.473
H -1.381 -1.597 0.992

15
N#CC[C@@H](Br)C[SiH3] conformer 3, 0.70 kcal/mol
N -0.930 -3.125 0.855
C -1.308 -2.074 0.557
C -1.765 -0.744 0.155
C -0.671 0.314 0.277
Br -0.283 0.608 2.172
C 0.599 -0.028 -0.478
Si 1.943 1.289 -0.420
H -2.631 -0.471 0.755
H -2.079 -0.796 -0.890
H -1.080 1.265 -0.057
H 0.999 -0.977 -0.115
H 0.329 -0.183 -1.528
H 1.311 2.617 -0.566
H 2.860 1.064 -1.554
H 2.706 1.241 0.837

15
N#CC[C@@H](Br)C[SiH3] conformer 4, 1.37 kcal/mol
N -1.025 -0.425 3.644
C -0.448 -0.368 2.645
C 0.262 -0.322 1.368
C -0.279 0.742 0.420
Br -0.008 2.503 1.238
C 0.391 0.696 -0.940
Si -0.058 -0.799 -1.995
H 0.170 -1.303 0.897
H 1.321 -0.143 1.555
H -1.360 0.658 0.335
H 0.099 1.579 -1.511
H 1.475 0.753 -0.819
H 0.392 -2.057 -1.366
H 0.589 -0.660 -3.312
H -1.524 -0.853 -2.159

### C[C@@]12CSC[C@@H](F)[C@H]1[C@@H](OC/N=N/[C@]1(N)CCSC1)[C@@H]2S(N)(=O)=O

1: C8-C9-O10-C11 -164°; C9-O10-C11-N12 -64°; O10-C11-N12-N13 148°; N12-N13-C14-N15 9°; N13-C14-N15-H37 64°; C1 on C2 axial; C20 on C2 equatorial; F7 on C6 axial; C9 on C8 equatorial; hydrogen bond N15-H···O23 2.25 Å, 0.00
2: C8-C9-O10-C11 -179°; C9-O10-C11-N12 -69°; O10-C11-N12-N13 139°; N12-N13-C14-N15 27°; N13-C14-N15-H37 -180°; C1 on C2 axial; C20 on C2 equatorial; F7 on C6 axial; C9 on C8 equatorial, 0.79
3: C8-C9-O10-C11 -98°; C9-O10-C11-N12 76°; O10-C11-N12-N13 132°; N12-N13-C14-N15 5°; N13-C14-N15-H37 -60°; C1 on C2 axial; C20 on C2 equatorial; F7 on C6 axial; C9 on C8 equatorial, 2.63
4: C8-C9-O10-C11 -82°; C9-O10-C11-N12 -74°; O10-C11-N12-N13 -142°; N12-N13-C14-N15 3°; N13-C14-N15-H37 65°; C1 on C2 axial; C20 on C2 equatorial; F7 on C6 axial; C9 on C8 equatorial, 2.67
5: C8-C9-O10-C11 -166°; C9-O10-C11-N12 -64°; O10-C11-N12-N13 153°; N12-N13-C14-N15 118°; N13-C14-N15-H37 159°; C1 on C2 axial; C20 on C2 equatorial; F7 on C6 axial; C9 on C8 equatorial; hydrogen bond N15-H···O23 2.22 Å, 3.28

### COC(=O)n1cnc(NC(=O)[C@@]2(NC(C)=O)C[C@@H](C#N)C[C@@H]2Cl)n1

1: C1-O2-C3-O4 0°; O2-C3-N5-C6 -179°; N7-C8-N9-C10 -46°; C8-N9-C10-O11 0°; N9-C10-C12-N13 65°; hydrogen bond N9-H···O16 1.82 Å, 0.00
2: C1-O2-C3-O4 0°; O2-C3-N5-C6 180°; N7-C8-N9-C10 50°; C8-N9-C10-O11 -176°; N9-C10-C12-N13 38°, 1.26
3: C1-O2-C3-O4 0°; O2-C3-N5-C6 1°; N7-C8-N9-C10 -4°; C8-N9-C10-O11 2°; N9-C10-C12-N13 61°; hydrogen bond N9-H···O16 1.82 Å, 1.62
4: C1-O2-C3-O4 0°; O2-C3-N5-C6 -180°; N7-C8-N9-C10 -43°; C8-N9-C10-O11 8°; N9-C10-C12-N13 34°, 1.68
5: C1-O2-C3-O4 0°; O2-C3-N5-C6 -1°; N7-C8-N9-C10 178°; C8-N9-C10-O11 1°; N9-C10-C12-N13 -173°; hydrogen bond N13-H···O11 1.99 Å, 1.71